**Calculated electron affinities of radicals (gas phase, 298.15 K, machine-learned potential, ±0.5 kcal/mol)**

radical: anion; electron affinity (kcal/mol)
O=C[CH]c1ccc2cc(F)cnc2n1: O=C[CH-]c1ccc2cc(F)cnc2n1; 62.8
[C]#CCC1CC1C: [C-]#CCC1CC1C; 68.2